Conformers, calculated (gas phase, atoms numbered as in the SMILES, hydrogens last, ±0.4 kJ/mol)

**C=C(C)C[C@@](N)(C#N)S(C)(=O)=O**

conformer: shape | relative energy (kJ/mol)
- 1: C1-C2-C4-C5 -109°; C2-C4-C5-N6 -179°; C4-C5-N6-H20 -173°; C4-C5-S9-C10 -79° | 0.00
- 2: C1-C2-C4-C5 -97°; C2-C4-C5-N6 -65°; C4-C5-N6-H20 -57°; C4-C5-S9-C10 -69° | 1.60
- 3: C1-C2-C4-C5 -96°; C2-C4-C5-N6 -66°; C4-C5-N6-H20 171°; C4-C5-S9-C10 -172° | 4.84
- 4: C1-C2-C4-C5 -18°; C2-C4-C5-N6 -59°; C4-C5-N6-H20 58°; C4-C5-S9-C10 -173° | 5.04
- 5: C1-C2-C4-C5 91°; C2-C4-C5-N6 48°; C4-C5-N6-H20 -71°; C4-C5-S9-C10 -156° | 12.12

**OCc1nc([C@@H](O)[C@]23CCCC[C@@H]2CCCC3)ns1**

- 1: H20-O1-C2-C3 -77°; O1-C2-C3-N4 169°; N4-C5-C6-O7 -35°; C5-C6-O7-H24 34°; C5-C6-C8-C9 -56°; C6 on C8 axial; C17 on C8 equatorial; C14 on C13 equatorial; C6 on C8 axial; C9 on C8 equatorial; C12 on C13 equatorial; hydrogen bond O7-H···N4 2.16 Å | 0.00
- 2: H20-O1-C2-C3 29°; O1-C2-C3-N4 -26°; N4-C5-C6-O7 162°; C5-C6-O7-H24 13°; C5-C6-C8-C9 -47°; C6 on C8 axial; C17 on C8 equatorial; C14 on C13 equatorial; C6 on C8 axial; C9 on C8 equatorial; C12 on C13 equatorial; hydrogen bond O1-H···N4 2.21 Å; hydrogen bond O7-H···N18 2.04 Å | 0.87
- 3: H20-O1-C2-C3 -177°; O1-C2-C3-N4 -178°; N4-C5-C6-O7 154°; C5-C6-O7-H24 20°; C5-C6-C8-C9 -55°; C6 on C8 axial; C17 on C8 equatorial; C14 on C13 equatorial; C6 on C8 axial; C9 on C8 equatorial; C12 on C13 equatorial; hydrogen bond O7-H···N18 2.08 Å | 0.92
- 4: H20-O1-C2-C3 173°; O1-C2-C3-N4 176°; N4-C5-C6-O7 150°; C5-C6-O7-H24 22°; C5-C6-C8-C9 -59°; C6 on C8 axial; C17 on C8 equatorial; C14 on C13 equatorial; C6 on C8 axial; C9 on C8 equatorial; C12 on C13 equatorial; hydrogen bond O7-H···N18 2.10 Å | 1.17
- 5: H20-O1-C2-C3 33°; O1-C2-C3-N4 -28°; N4-C5-C6-O7 -38°; C5-C6-O7-H24 41°; C5-C6-C8-C9 177°; C6 on C8 axial; C17 on C8 equatorial; C14 on C13 equatorial; C6 on C8 axial; C9 on C8 equatorial; C12 on C13 equatorial; hydrogen bond O1-H···N4 2.26 Å; hydrogen bond O7-H···N4 2.23 Å | 6.44